Effects of one substituent (computed, isolated molecules, 298.15 K, ±0.5 kcal/mol)

**Bond dissociation enthalpy**

| substituent | molecule | product | bond dissociation enthalpy (kcal/mol) |
| --- | --- | --- | --- |
| trifluoromethyl | NC(=O)CC(F)(F)F | [NH2] + O=[C]CC(F)(F)F | 100.1 |
| isopropyl | CC(C)CC(N)=O | CC(C)C[C]=O + [NH2] | 98.4 |
| formyl | NC(=O)CC=O | [NH2] + O=[C]CC=O | 101.1 |
| oxiranyl | NC(=O)CC1CO1 | [NH2] + O=[C]CC1CO1 | 100.9 |
| isopropenyl | C=C(C)CC(N)=O | C=C(C)C[C]=O + [NH2] | 99.2 |
| 4-methylphenyl | Cc1ccc(CC(N)=O)cc1 | Cc1ccc(C[C]=O)cc1 + [NH2] | 99.8 |
| 4-cyanophenyl | N#Cc1ccc(CC(N)=O)cc1 | N#Cc1ccc(C[C]=O)cc1 + [NH2] | 98.9 |
| 4-(trifluoromethyl)phenyl | NC(=O)Cc1ccc(C(F)(F)F)cc1 | [NH2] + O=[C]Cc1ccc(C(F)(F)F)cc1 | 99.5 |

**Proton affinity**

| substituent | molecule | product | proton affinity (kcal/mol) |
| --- | --- | --- | --- |
| vinyl | C=CC(O)C(=O)OCC(C)=O | C=CC(O)C(=[OH+])OCC(C)=O | 204.3 |
| hydroxymethyl | CC(=O)COC(=O)C(O)CO | CC(=O)COC(=[OH+])C(O)CO | 203.5 |
| methoxycarbonyl | COC(=O)C(O)C(=O)OCC(C)=O | COC(=O)C(O)C(=[OH+])OCC(C)=O | 204.7 |
| methylthio | CSC(O)C(=O)OCC(C)=O | CSC(O)C(=[OH+])OCC(C)=O | 202.6 |
| H | CC(=O)COC(=O)CO | CC(=O)COC(=[OH+])CO | 201.5 |
| cyano | CC(=O)COC(=O)C(O)C#N | CC(=O)COC(=[OH+])C(O)C#N | 189.8 |
| nitro | CC(=O)COC(=O)C(O)[N+](=O)[O-] | CC(=O)COC(=[OH+])C(O)[N+](=O)[O-] | 190.8 |
| isopropyl | CC(=O)COC(=O)C(O)C(C)C | CC(=O)COC(=[OH+])C(O)C(C)C | 205.4 |